Interaction energies (calculated, gas phase, molecules kept rigid in the shapes that they have in contact, zero with the same shapes far apart, machine-learned potential, ±0.1 kcal/mol):

C[C@@H](O)S and CCl, H···Cl

distance (Å): interaction energy (kcal/mol)
2.01: -2.2
2.21: -4.5
2.41: -5.0
2.61: -4.7
2.81: -4.1
3.11: -3.2
3.41: -2.4
3.91: -1.4
4.41: -0.9
5.41: -0.4
6.41: -0.2
8.41: -0.1

O=C(F)C1CC1 and Br, O···Br

3.01: -2.0
3.21: -4.3
3.41: -4.9
3.61: -4.6
3.81: -4.0
4.11: -3.0
4.41: -2.2
4.91: -1.3
5.41: -0.8
6.41: -0.3
7.41: -0.1
9.41: 0.0

CS(C)(=O)=O and [SiH4], O···Si

2.70: -1.4
2.90: -2.7
3.10: -3.0
3.30: -2.8
3.50: -2.5
3.80: -1.9
4.10: -1.3
4.60: -0.8
5.10: -0.4
6.10: -0.2
7.10: -0.1
9.10: 0.0